# Conformers, calculated (gas phase, atoms numbered as in the SMILES, hydrogens last, ±0.4 kJ/mol)

## COc1cnccn1

conformer,shape,relative energy (kJ/mol)
1,C1-O2-C3-C4 -180°,0.0
2,C1-O2-C3-C4 0°,17.2

14
COc1cnccn1 conformer 1, 0.0 kJ/mol
C 0.44 1.24 -2.10
O 0.55 -0.10 -1.61
C 0.17 -0.29 -0.34
C 0.27 -1.60 0.16
N -0.08 -1.89 1.40
C -0.53 -0.87 2.15
C -0.63 0.40 1.65
N -0.28 0.71 0.39
H 0.79 1.20 -3.12
H -0.59 1.58 -2.05
H 1.06 1.91 -1.51
H 0.64 -2.40 -0.47
H -0.82 -1.10 3.17
H -1.00 1.22 2.26

14
COc1cnccn1 conformer 2, 17.2 kJ/mol
C -0.99 0.51 2.21
O -1.32 0.69 0.84
C -0.44 0.23 -0.07
C 0.76 -0.42 0.26
N 1.60 -0.84 -0.68
C 1.24 -0.63 -1.95
C 0.04 0.00 -2.26
N -0.80 0.44 -1.32
H -0.92 -0.55 2.46
H -1.81 0.96 2.76
H -0.06 1.01 2.46
H 1.05 -0.60 1.29
H 1.91 -0.97 -2.72
H -0.25 0.16 -3.29

## C=CC[C@H]1N[C@@H]1CCl

conformer,shape,relative energy (kJ/mol)
1,C1-C2-C3-C4 102°; C2-C3-C4-N5 -46°; N5-C6-C7-Cl8 -155°,0.0
2,C1-C2-C3-C4 -6°; C2-C3-C4-N5 76°; N5-C6-C7-Cl8 -154°,0.7
3,C1-C2-C3-C4 -119°; C2-C3-C4-N5 -159°; N5-C6-C7-Cl8 -156°,1.1
4,C1-C2-C3-C4 8°; C2-C3-C4-N5 -163°; N5-C6-C7-Cl8 -158°,1.3
5,C1-C2-C3-C4 -121°; C2-C3-C4-N5 71°; N5-C6-C7-Cl8 -156°,2.1

18
C=CC[C@H]1N[C@@H]1CCl conformer 1, 0.0 kJ/mol
C 2.64 0.76 0.48
C 1.82 0.10 -0.34
C 1.01 -1.09 0.08
C -0.44 -0.78 0.36
N -0.81 0.39 1.18
C -1.14 0.36 -0.26
C -2.61 0.29 -0.54
Cl -2.89 -0.46 -2.15
H 3.20 1.63 0.15
H 2.79 0.44 1.50
H 1.70 0.45 -1.36
H 1.45 -1.52 0.99
H 1.05 -1.85 -0.69
H -1.05 -1.65 0.59
H 0.02 0.97 1.30
H -0.57 1.01 -0.92
H -3.10 -0.33 0.20
H -3.07 1.27 -0.57

18
C=CC[C@H]1N[C@@H]1CCl conformer 2, 0.7 kJ/mol
C 2.72 0.36 -0.15
C 2.20 -0.84 0.10
C 0.73 -1.13 0.26
C -0.14 0.09 0.26
N -0.43 0.78 -1.01
C -1.49 0.05 -0.31
C -2.58 0.92 0.23
Cl -3.37 0.12 1.62
H 2.10 1.24 -0.26
H 3.79 0.48 -0.26
H 2.86 -1.70 0.19
H 0.41 -1.81 -0.53
H 0.57 -1.67 1.20
H 0.03 0.78 1.08
H -0.07 0.23 -1.78
H -1.82 -0.90 -0.73
H -3.35 1.12 -0.50
H -2.16 1.86 0.59

18
C=CC[C@H]1N[C@@H]1CCl conformer 3, 1.1 kJ/mol
C 0.75 0.93 2.85
C 0.43 0.11 1.85
C 1.19 -0.00 0.57
C 0.32 0.36 -0.61
N 0.67 -0.11 -1.96
C -0.49 -0.68 -1.27
C -1.81 -0.35 -1.90
Cl -3.12 -0.45 -0.68
H 1.62 1.58 2.78
H 0.17 0.98 3.75
H -0.45 -0.52 1.95
H 2.06 0.65 0.60
H 1.54 -1.03 0.43
H -0.08 1.36 -0.60
H 1.45 -0.76 -1.90
H -0.41 -1.69 -0.88
H -2.06 -1.04 -2.69
H -1.79 0.66 -2.29

18
C=CC[C@H]1N[C@@H]1CCl conformer 4, 1.3 kJ/mol
C -0.69 -2.08 -0.90
C -1.63 -1.45 -0.20
C -1.54 -0.04 0.31
C -0.35 0.73 -0.18
N 0.05 1.96 0.54
C 0.90 0.76 0.61
C 2.23 0.95 -0.06
Cl 2.94 -0.63 -0.52
H 0.25 -1.61 -1.16
H -0.85 -3.10 -1.23
H -2.55 -1.97 0.04
H -1.52 -0.06 1.41
H -2.45 0.50 0.04
H -0.26 0.83 -1.25
H -0.49 2.04 1.40
H 0.91 0.19 1.53
H 2.12 1.53 -0.96
H 2.94 1.43 0.60